# Computed heats of reaction (gas phase, 298.15 K, from a machine-learned potential, ±0.7 kcal/mol)

reaction: type | reaction enthalpy (kcal/mol)
- CC(C)(C)c1csc(F)n1 + C -> CC(C)C + Cc1csc(F)n1: exchange of groups with methane | 5.1
- CC(C)(C)c1csc(F)n1 + ClCl -> CC(C)(C)c1nc(F)sc1Cl + Cl: chlorination of the aromatic ring | -21.6
- CC(C)(C)c1csc(F)n1 + O[N+](=O)[O-] -> CC(C)(C)c1nc(F)sc1[N+](=O)[O-] + O: nitration of the aromatic ring with nitric acid | -19.5
- CC(C)(C)c1csc(F)n1 + ClCl -> CC(C)(CCl)c1csc(F)n1 + Cl: chlorination of a saturated carbon | -28.8
- Cc1cccc(CCF)c1 + ClCl -> Cc1ccc(Cl)c(CCF)c1 + Cl: chlorination of the aromatic ring | -29.8
- Cc1cccc(CCF)c1 + O[N+](=O)[O-] -> Cc1cc(CCF)ccc1[N+](=O)[O-] + O: nitration of the aromatic ring with nitric acid | -28.6
- Cc1cccc(CCF)c1 + ClCl -> Cc1cccc(CC(F)Cl)c1 + Cl: chlorination of a saturated carbon | -31.4
- Cc1cccc(CCF)c1 + C -> CCF + Cc1cccc(C)c1: exchange of groups with methane | 2.4
- CC#CCC(=O)C=O + ClCl -> CC#CC(Cl)C(=O)C=O + Cl: chlorination of a saturated carbon | -23.2
- CC#CCC(=O)C=O + C#N -> CC#CCC(O)(C#N)C=O: addition of hydrogen cyanide to the carbonyl group | -14.5
- CC#CCC(=O)C=O + C -> C#CC + CCC(=O)C=O: exchange of groups with methane | 3.3
- CC#CCC(=O)C=O + NO -> CC#CCC(C=O)=NO + O: oxime formation | -15.8